Calculated tautomeric equilibria (gas phase, 298.15 K, from a machine-learned potential, ±0.5 kcal/mol):

| tautomer A | tautomer B | ΔH (A to B) (kcal/mol) | ΔG (A to B) (kcal/mol) |
| --- | --- | --- | --- |
| CSN1CC(C(C)(C)C)C=C1O | CSN1CC(C(C)(C)C)CC1=O | -23.2 | -23.5 |
| CSN1CC(C(C)C)C=C1O | CSN1CC(C(C)C)CC1=O | -24.2 | -24.3 |
| CSN1CC(C(F)(F)F)C=C1O | CSN1CC(C(F)(F)F)CC1=O | -22.3 | -22.5 |
| CSN1CC(=C(N)O)CC1=O | CSN1CC(C(N)=O)CC1=O | -22.7 | -22.6 |
| CSN1CC(C(=N)O)CC1=O | CSN1CC(C(N)=O)CC1=O | -12.7 | -13.1 |
| CSN1CC(C(=N)O)C=C1O | CSN1CC(C(N)=O)CC1=O | -33.6 | -34.5 |
| CSN1CC(C(N)=O)C=C1O | CSN1CC(C(N)=O)CC1=O | -22.0 | -22.6 |
| CSN1CC(=CO)C=C1O | CSN1CC(C=O)CC1=O | -27.3 | -26.9 |
| CSN1CC(=CO)CC1=O | CSN1CC(C=O)CC1=O | -8.0 | -7.7 |
| CSN1CC(C=O)C=C1O | CSN1CC(C=O)CC1=O | -21.8 | -22.0 |
| CSN1CC(F)C=C1O | CSN1CC(F)CC1=O | -20.6 | -20.8 |
| CSN1CC(O)C=C1O | CSN1CC(O)CC1=O | -20.0 | -20.5 |
| CSN1CC(S(C)(=O)=O)C=C1O | CSN1CC(S(C)(=O)=O)CC1=O | -19.4 | -19.5 |
| CSN1CC(S)C=C1O | CSN1CC(S)CC1=O | -20.8 | -21.2 |
| CSN1CC(=[N+]([O-])O)CC1=O | CSN1CC([N+](=O)[O-])CC1=O | -10.3 | -9.9 |
| CSN1CC([N+](=O)[O-])C=C1O | CSN1CC([N+](=O)[O-])CC1=O | -18.3 | -18.6 |
| CSN1CC(=[N+]([O-])O)C=C1O | CSN1CC([N+](=O)[O-])CC1=O | -26.7 | -26.5 |
| CSN1CCC=C1O | CSN1CCCC1=O | -24.2 | -24.3 |
| N#CC1C=C(O)N(C#N)C1 | N#CC1CC(=O)N(C#N)C1 | -22.2 | -22.1 |